Reaction energies (calculated, gas phase, 298.15 K, from a machine-learned potential, ±3 kJ/mol)

reaction: type | reaction enthalpy (kJ/mol) | Gibbs energy of reaction (kJ/mol) | log10 K
- CCc1cccc(OCCO)c1 + chlorine, ClCl -> CCc1ccc(Cl)c(OCCO)c1 + hydrogen chloride, Cl: chlorination of the aromatic ring | -118 | -115 | 20.2
- CCc1cccc(OCCO)c1 + nitric acid, O[N+](=O)[O-] -> CCc1ccc([N+](=O)[O-])c(OCCO)c1 + water, O: nitration of the aromatic ring with nitric acid | -113 | -105 | 18.4
- CCc1cccc(OCCO)c1 + methane, C -> ethanol, CCO + CCc1cccc(OC)c1: exchange of groups with methane | 26 | 17 | -3.0
- CCc1cccc(OCCO)c1 -> C=COc1cccc(CC)c1 + water, O: loss of water | 35 | -13 | 2.2
- CCc1cccc(OCN)c1 + chlorine, ClCl -> CCc1cccc(OC(N)Cl)c1 + hydrogen chloride, Cl: chlorination of a saturated carbon | -135 | -132 | 23.1
- CCc1cccc(OCN)c1 + chlorine, ClCl -> CC(Cl)c1cccc(OCN)c1 + hydrogen chloride, Cl: chlorination of a saturated carbon | -126 | -122 | 21.4
- CCc1cccc(OCN)c1 + chlorine, ClCl -> CCc1cccc(OCN)c1Cl + hydrogen chloride, Cl: chlorination of the aromatic ring | -119 | -115 | 20.1
- CCc1cccc(OCN)c1 + nitric acid, O[N+](=O)[O-] -> CCc1ccc([N+](=O)[O-])c(OCN)c1 + water, O: nitration of the aromatic ring with nitric acid | -108 | -103 | 18.1
- CCc1cccc(OCO)c1 + nitric acid, O[N+](=O)[O-] -> CCc1ccc([N+](=O)[O-])c(OCO)c1 + water, O: nitration of the aromatic ring with nitric acid | -111 | -104 | 18.2
- CCc1cccc(OCO)c1 + methane, C -> ethane, CC + Cc1cccc(OCO)c1: exchange of groups with methane | 11 | 6 | -1.0
- CCc1cccc(OCO)c1 + chlorine, ClCl -> CCc1cccc(OC(O)Cl)c1 + hydrogen chloride, Cl: chlorination of a saturated carbon | -135 | -132 | 23.2
- CCc1cccc(OCO)c1 + nitric acid, O[N+](=O)[O-] -> CCc1cccc(OCO)c1[N+](=O)[O-] + water, O: nitration of the aromatic ring with nitric acid | -109 | -101 | 17.6
- CCc1cccc(OC[N+](=O)[O-])c1 + chlorine, ClCl -> CCc1cccc(OC(Cl)[N+](=O)[O-])c1 + hydrogen chloride, Cl: chlorination of a saturated carbon | -101 | -99 | 17.4
- CCc1cccc(OC[N+](=O)[O-])c1 + chlorine, ClCl -> O=[N+]([O-])COc1cccc(CCCl)c1 + hydrogen chloride, Cl: chlorination of a saturated carbon | -119 | -116 | 20.3
- CCc1cccc(OC[N+](=O)[O-])c1 + 3 hydrogen, [H][H] -> CCc1cccc(OCN)c1 + 2 water, O: reduction of the nitro group with hydrogen | -460 | -448 | 78.4
- CCc1cccc(OC[N+](=O)[O-])c1 + methane, C -> ethane, CC + Cc1cccc(OC[N+](=O)[O-])c1: exchange of groups with methane | 12 | 6 | -1.0
- CN(C)COc1cccc(Br)c1 + chlorine, ClCl -> CN(C)COc1cccc(Br)c1Cl + hydrogen chloride, Cl: chlorination of the aromatic ring | -109 | -105 | 18.5
- CN(C)COc1cccc(Br)c1 + chlorine, ClCl -> CN(CCl)COc1cccc(Br)c1 + hydrogen chloride, Cl: chlorination of a saturated carbon | -136 | -132 | 23.1
- CN(C)COc1cccc(Br)c1 + chlorine, ClCl -> CN(C)C(Cl)Oc1cccc(Br)c1 + hydrogen chloride, Cl: chlorination of a saturated carbon | -140 | -137 | 24.0
- CN(C)COc1cccc(Br)c1 + hydrogen chloride, Cl -> CN(C)COc1cccc(Cl)c1 + hydrogen bromide, Br: exchange of bromine for chlorine | 5 | 4 | -0.8
- CN(C)COc1cccc(C#N)c1 + nitric acid, O[N+](=O)[O-] -> CN(C)COc1cc(C#N)ccc1[N+](=O)[O-] + water, O: nitration of the aromatic ring with nitric acid | -100 | -94 | 16.5
- CN(C)COc1cccc(C#N)c1 + chlorine, ClCl -> CN(C)C(Cl)Oc1cccc(C#N)c1 + hydrogen chloride, Cl: chlorination of a saturated carbon | -139 | -135 | 23.7
- CN(C)COc1cccc(C#N)c1 + chlorine, ClCl -> CN(C)COc1cc(Cl)cc(C#N)c1 + hydrogen chloride, Cl: chlorination of the aromatic ring | -118 | -116 | 20.3
- CN(C)COc1cccc(C#N)c1 + water, O -> CN(C)COc1cccc(C(N)=O)c1: addition of water to the C≡N bond | -74 | -26 | 4.6